Bond strengths, computed (gas phase, 298.15 K, machine-learned potential, ±0.02 eV)

CC(CC1CC1)CC(F)(F)F:

| bond | radicals formed | bond dissociation enthalpy (eV) |
| --- | --- | --- |
| C-F | CC(C[C](F)F)CC1CC1 + [F] | 5.500 |
| C-H | CC(CC1[CH]C1)CC(F)(F)F + [H] | 4.717 |
| C-H | CC(C[C]1CC1)CC(F)(F)F + [H] | 4.577 |
| C-H | [CH2]C(CC1CC1)CC(F)(F)F + [H] | 4.424 |
| C-H | CC([CH]C(F)(F)F)CC1CC1 + [H] | 4.403 |
| C-C | [CH2]C(C)CC1CC1 + F[C](F)F | 4.386 |
| C-C | [CH2]C(C)CC(F)(F)F + [CH]1CC1 | 4.281 |
| C-H | CC([CH]C1CC1)CC(F)(F)F + [H] | 4.213 |
| C-H | C[C](CC1CC1)CC(F)(F)F + [H] | 4.178 |
| C-C | C[CH]CC1CC1 + [CH2]C(F)(F)F | 3.937 |
| C-C | [CH3] + FC(F)(F)C[CH]CC1CC1 | 3.814 |
| C-C | C[CH]CC(F)(F)F + [CH2]C1CC1 | 3.667 |

CC(CC=O)CC(F)(F)F:

| bond | radicals formed | bond dissociation enthalpy (eV) |
| --- | --- | --- |
| C-F | CC(CC=O)C[C](F)F + [F] | 5.499 |
| C-H | [CH2]C(CC=O)CC(F)(F)F + [H] | 4.442 |
| C-H | CC([CH]C(F)(F)F)CC=O + [H] | 4.402 |
| C-C | [CH2]C(C)CC=O + F[C](F)F | 4.356 |
| C-H | C[C](CC=O)CC(F)(F)F + [H] | 4.185 |
| C-H | CC([CH]C=O)CC(F)(F)F + [H] | 3.944 |
| C-C | C[CH]CC=O + [CH2]C(F)(F)F | 3.915 |
| C-H | CC(C[C]=O)CC(F)(F)F + [H] | 3.867 |
| C-C | [CH3] + O=CC[CH]CC(F)(F)F | 3.823 |
| C-C | [CH2]C(C)CC(F)(F)F + [CH]=O | 3.628 |
| C-C | C[CH]CC(F)(F)F + [CH2]C=O | 3.488 |

CC(CC=O)CC(N)=O:

| bond | radicals formed | bond dissociation enthalpy (eV) |
| --- | --- | --- |
| N-H | CC(CC=O)CC([NH])=O + [H] | 4.915 |
| C-H | [CH2]C(CC=O)CC(N)=O + [H] | 4.413 |
| C-N | CC(C[C]=O)CC=O + [NH2] | 4.326 |
| C-H | C[C](CC=O)CC(N)=O + [H] | 4.171 |
| C-H | CC([CH]C(N)=O)CC=O + [H] | 4.124 |
| C-H | CC([CH]C=O)CC(N)=O + [H] | 3.963 |
| C-H | CC(C[C]=O)CC(N)=O + [H] | 3.886 |
| C-C | [CH2]C(C)CC=O + N[C]=O | 3.840 |
| C-C | [CH3] + NC(=O)C[CH]CC=O | 3.800 |
| C-C | C[CH]CC=O + [CH2]C(N)=O | 3.728 |
| C-C | [CH2]C(C)CC(N)=O + [CH]=O | 3.680 |
| C-C | C[CH]CC(N)=O + [CH2]C=O | 3.571 |

CC(CCN)CC(=O)O:

| bond | radicals formed | bond dissociation enthalpy (eV) |
| --- | --- | --- |
| C-O | CC(C[C]=O)CCN + [OH] | 4.758 |
| O-H | CC(CCN)CC([O])=O + [H] | 4.755 |
| C-H | [CH2]C(CCN)CC(=O)O + [H] | 4.419 |
| N-H | CC(CC[NH])CC(=O)O + [H] | 4.354 |
| C-H | CC([CH]CN)CC(=O)O + [H] | 4.305 |
| C-H | C[C](CCN)CC(=O)O + [H] | 4.122 |
| C-C | [CH2]C(C)CCN + O=[C]O | 4.087 |
| C-H | CC([CH]C(=O)O)CCN + [H] | 4.024 |
| C-H | CC(C[CH]N)CC(=O)O + [H] | 3.955 |
| C-C | C[CH]CC(=O)O + [CH2]CN | 3.846 |
| C-C | [CH3] + NCC[CH]CC(=O)O | 3.793 |
| C-N | [CH2]CC(C)CC(=O)O + [NH2] | 3.708 |
| C-C | C[CH]CCN + [CH2]C(=O)O | 3.686 |
| C-C | [CH2]C(C)CC(=O)O + [CH2]N | 3.588 |